Calculated enthalpies of homolysis of Nc1ccc(S)[nH]1 (gas phase, 298.15 K, machine-learned potential, ±0.4 kcal/mol):

bond	radicals formed	enthalpy of homolysis (kcal/mol)
C-N	amino radical, [NH2] + Sc1cc[c][nH]1	108.3
C-S	Nc1cc[c][nH]1 + sulfanyl radical, [SH]	95.6
N-H	[NH]c1ccc(S)[nH]1 + hydrogen atom, [H]	78.7
C-H	Nc1[c]cc(S)[nH]1 + hydrogen atom, [H]	119.4
C-H	Nc1c[c]c(S)[nH]1 + hydrogen atom, [H]	119.5
S-H	Nc1ccc([S])[nH]1 + hydrogen atom, [H]	67.1
N-H	NC1=CC=C(S)[N]1 + hydrogen atom, [H]	74.4